Dissociation curves, calculated (isolated molecules, molecules kept rigid in the shapes that they have in contact, zero with the same shapes far apart, from a machine-learned potential, ±0.4 kJ/mol)

**C[C@@H](O)C=O and O=c1cc[nH]c(=O)[nH]1, O···H**

distance (Å)  energy (kJ/mol)
1.50          -12.9
1.70          -33.8
1.90          -38.4
2.10          -36.0
2.30          -31.0
2.60          -23.1
2.90          -16.5
3.40          -9.1
3.90          -4.9
4.90          -1.4
5.90          -0.3
7.90          0.1

**[SiH3][C@@H]1CCN1 and CSC, H···S**

distance (Å)  energy (kJ/mol)
2.16          -9.0
2.36          -17.6
2.56          -19.5
2.76          -18.4
2.96          -16.1
3.26          -12.3
3.56          -9.1
4.06          -5.5
4.56          -3.4
5.56          -1.5
6.56          -0.8
8.56          -0.3

**C/C(N)=N/O and Nc1ccccc1, H···N**

distance (Å)  energy (kJ/mol)
1.58          -14.6
1.78          -34.4
1.98          -38.8
2.18          -36.4
2.38          -31.5
2.68          -23.7
2.98          -17.2
3.48          -9.9
3.98          -5.7
4.98          -2.1
5.98          -0.8
7.98          -0.2

**CO/C(C)=N/O and CF, H···F**

distance (Å)  energy (kJ/mol)
1.52          -2.0
1.72          -18.4
1.92          -21.7
2.12          -20.1
2.32          -16.9
2.62          -12.3
2.92          -8.6
3.42          -4.8
3.92          -2.8
4.92          -1.1
5.92          -0.4
7.92          -0.1

**CC(=C=O)C#N and Oc1ccccc1, C···C**

distance (Å)  energy (kJ/mol)
2.88          -18.3
3.08          -30.7
3.28          -33.6
3.48          -32.0
3.68          -28.5
3.98          -22.6
4.28          -17.4
4.78          -11.1
5.28          -7.2
6.28          -3.5
7.28          -1.9
9.28          -0.7

**SC1C=C1 and C=C, S···C**

distance (Å)  energy (kJ/mol)
3.35          -6.5
3.55          -9.7
3.75          -10.4
3.95          -10.0
4.15          -9.0
4.45          -7.2
4.75          -5.6
5.25          -3.5
5.75          -2.2
6.75          -0.9
7.75          -0.4
9.75          -0.1